**Reaction thermochemistry (computed, isolated molecules, 298.15 K, machine-learned potential, ±3 kJ/mol)**

reaction: type; ΔH (kJ/mol)
C=C(C)C1COC(=O)C1CC(=O)O + [H][H] -> CC(C)C1COC(=O)C1CC(=O)O: hydrogenation of the C=C bond; -116
C=C(C)C1COC(=O)C1CC(=O)O + O -> CC(C)(O)C1COC(=O)C1CC(=O)O: addition of water to the C=C bond; -54
CS(=O)(=O)C1CN1 + ClCl -> CS(=O)(=O)C1(Cl)CN1 + Cl: chlorination of a saturated carbon; -112
CS(=O)(=O)C1CN1 + ClCl -> O=S(=O)(CCl)C1CN1 + Cl: chlorination of a saturated carbon; -92